Distorted molecules: calculated positions (bohr) and forces (hartree/bohr, ±0.00018); atoms in the order of the SMILES, hydrogens last

CC/C=C\C=N/F

Energy above the relaxed shape: 0.0137 hartree

C1: at (-0.729, 0.503, 4.147); force (0.0006, -0.0276, -0.0062)
C2: at (-0.951, -1.166, 1.719); force (0.0131, -0.0130, 0.0278)
C3: at (1.370, -1.054, 0.091); force (-0.0299, -0.0071, 0.0457)
C4: at (1.467, -0.184, -2.192); force (0.0095, 0.0240, -0.0569)
C5: at (-0.700, 0.759, -3.568); force (-0.0177, 0.0197, -0.0266)
N6: at (-0.761, 1.789, -5.829); force (0.0185, -0.0190, 0.0248)
F7: at (1.790, 1.699, -6.933); force (-0.0216, 0.0007, 0.0128)
H8: at (0.998, 0.125, 5.218); force (-0.0017, -0.0085, -0.0028)
H9: at (-2.343, 0.133, 5.413); force (0.0063, 0.0088, -0.0076)
H10: at (-0.500, 2.407, 3.595); force (-0.0091, 0.0250, -0.0028)
H11: at (-2.711, -0.916, 0.765); force (-0.0079, 0.0155, -0.0106)
H12: at (-1.210, -3.094, 2.363); force (0.0070, -0.0087, 0.0043)
H13: at (3.083, -1.610, 0.950); force (0.0158, -0.0064, 0.0109)
H14: at (3.268, 0.034, -3.139); force (-0.0023, -0.0041, -0.0013)
H15: at (-2.617, 0.776, -2.679); force (0.0194, 0.0007, -0.0116)

C#C/C=C\OCC(=C)c1ccco1

Energy above the relaxed shape: 0.1173 hartree

C1: at (5.137, -4.728, -3.214); force (-0.0488, -0.0015, 0.1178)
C2: at (4.188, -4.736, -0.958); force (0.0476, 0.0041, -0.1553)
C3: at (2.965, -4.472, 1.313); force (-0.1031, 0.0408, -0.0197)
C4: at (0.451, -3.519, 1.660); force (0.0573, -0.0360, -0.0524)
O5: at (-1.199, -3.142, -0.298); force (0.0240, 0.0008, 0.0082)
C6: at (-3.485, -1.797, 0.432); force (0.1080, 0.1099, -0.1212)
C7: at (-2.874, 0.914, 1.357); force (0.0465, -0.0559, -0.0850)
C8: at (-3.705, 1.686, 3.427); force (-0.0878, -0.0379, 0.1374)
C9: at (-1.065, 2.459, -0.015); force (-0.0441, 0.0391, 0.0261)
C10: at (0.154, 2.175, -2.112); force (0.0746, -0.0300, -0.0866)
C11: at (1.681, 4.361, -2.810); force (-0.0462, 0.0656, 0.0457)
C12: at (0.642, 6.218, -1.002); force (0.0331, -0.0717, -0.0381)
O13: at (-0.931, 4.982, 0.664); force (0.0120, 0.0166, 0.0028)
H14: at (6.011, -4.805, -5.007); force (0.0031, -0.0013, -0.0039)
H15: at (4.197, -4.751, 2.720); force (0.0284, -0.0094, 0.0677)
H16: at (-0.476, -3.420, 3.374); force (-0.0052, 0.0048, 0.0423)
H17: at (-4.261, -1.562, -1.448); force (-0.0208, -0.0080, 0.0049)
H18: at (-4.248, -2.820, 1.658); force (-0.0831, -0.0793, 0.1027)
H19: at (-4.964, 0.223, 4.722); force (0.0304, 0.0427, -0.0353)
H20: at (-3.277, 3.387, 4.310); force (0.0054, 0.0285, 0.0092)
H21: at (0.259, 0.433, -3.161); force (0.0000, -0.0034, 0.0031)
H22: at (3.032, 4.928, -4.379); force (-0.0249, -0.0190, 0.0240)
H23: at (1.180, 8.146, -0.658); force (-0.0064, 0.0005, 0.0054)

CS(=O)(=O)c1cccc(/C=C\C#N)c1

Energy above the relaxed shape: 0.1078 hartree

C1: at (-2.417, 4.822, 1.780); force (0.0011, -0.0013, -0.0013)
S2: at (-0.183, 3.188, 3.645); force (-0.0053, -0.0002, 0.0119)
O3: at (-1.199, 2.899, 6.140); force (0.0013, 0.0004, -0.0027)
O4: at (2.229, 4.357, 3.261); force (-0.0022, -0.0040, -0.0016)
C5: at (-0.096, 0.164, 2.223); force (0.0641, 0.0878, -0.0846)
C6: at (-0.931, -1.965, 2.890); force (-0.1325, 0.0527, 0.2687)
C7: at (-1.071, -4.249, 2.288); force (0.0184, -0.1296, -0.0849)
C8: at (0.090, -4.516, -0.049); force (0.0058, -0.0252, -0.0209)
C9: at (1.137, -2.431, -1.297); force (0.0007, -0.0010, -0.0015)
C10: at (2.258, -2.779, -3.806); force (0.0000, -0.0005, 0.0001)
C11: at (2.262, -1.097, -5.707); force (0.0002, 0.0000, -0.0006)
C12: at (1.066, 1.321, -5.572); force (-0.0001, 0.0003, 0.0002)
N13: at (0.081, 3.276, -5.485); force (0.0000, -0.0003, 0.0000)
C14: at (1.085, -0.081, -0.106); force (0.0154, 0.0220, -0.0184)
H15: at (-4.231, 3.875, 1.934); force (-0.0003, -0.0003, 0.0002)
H16: at (-1.761, 4.880, -0.167); force (-0.0001, 0.0000, -0.0002)
H17: at (-2.520, 6.720, 2.564); force (0.0004, -0.0006, 0.0003)
H18: at (-2.084, -1.621, 5.255); force (0.0309, -0.0079, -0.0633)
H19: at (-1.875, -5.879, 3.218); force (-0.0013, 0.0091, 0.0056)
H20: at (0.172, -6.355, -0.940); force (0.0019, -0.0007, -0.0038)
H21: at (3.111, -4.603, -4.180); force (-0.0002, 0.0004, 0.0001)
H22: at (3.146, -1.556, -7.489); force (-0.0002, 0.0000, 0.0002)
H23: at (1.994, 1.546, -0.942); force (0.0018, -0.0012, -0.0037)

NC/C(=N\O)c1ccc(C(F)(F)F)cc1

Energy above the relaxed shape: 0.2698 hartree

N1: at (2.062, -5.024, 3.610); force (-0.0338, 0.1634, -0.1333)
C2: at (3.011, -2.244, 3.373); force (-0.2027, -0.0486, 0.2442)
C3: at (0.560, -0.598, 3.156); force (0.0186, 0.0289, 0.0397)
N4: at (-0.690, 0.186, 5.186); force (0.0281, -0.0245, -0.0286)
O5: at (0.352, -0.957, 7.474); force (-0.0871, 0.0469, 0.0365)
C6: at (0.002, 0.587, 0.688); force (0.0489, -0.1071, -0.0230)
C7: at (-1.226, 2.774, 0.205); force (0.0842, -0.0613, 0.3410)
C8: at (-1.922, 3.283, -1.808); force (-0.1332, 0.1856, -0.3240)
C9: at (-1.399, 2.227, -4.068); force (0.0157, -0.0802, -0.0539)
C10: at (-2.133, 2.792, -6.793); force (-0.0322, 0.0688, 0.0254)
F11: at (-0.683, 2.057, -8.611); force (0.0151, -0.0171, -0.0025)
F12: at (-4.498, 1.870, -7.286); force (0.0220, 0.0193, 0.0030)
F13: at (-2.073, 5.519, -7.031); force (-0.0170, -0.0453, 0.0032)
C14: at (-0.360, -0.078, -3.807); force (0.1082, -0.1048, -0.0404)
C15: at (0.736, -1.008, -1.426); force (-0.0634, 0.0462, 0.0089)
H16: at (3.390, -6.003, 3.638); force (0.1472, -0.1117, 0.0018)
H17: at (1.054, -5.350, 4.921); force (-0.0889, -0.0157, 0.1174)
H18: at (3.846, -1.648, 5.206); force (0.0050, -0.0022, -0.0185)
H19: at (3.929, -2.103, 1.997); force (0.1470, 0.0217, -0.2072)
H20: at (-1.200, -0.184, 8.760); force (0.0745, -0.0382, -0.0521)
H21: at (-1.535, 3.754, 1.980); force (-0.0095, 0.0137, -0.0081)
H22: at (-2.760, 5.058, -2.426); force (-0.0111, 0.0123, 0.0281)
H23: at (0.520, -1.361, -5.738); force (-0.0376, 0.0406, 0.0576)
H24: at (1.360, -2.928, -0.962); force (0.0020, 0.0093, -0.0153)

COC(N)(CC=O)OC

Energy above the relaxed shape: 0.0282 hartree

C1: at (-0.278, -3.599, -0.871); force (0.0140, 0.0156, -0.0667)
O2: at (-1.527, -1.450, -0.033); force (-0.0151, -0.0091, 0.0343)
C3: at (-0.111, 0.742, 0.276); force (-0.0120, 0.0057, -0.0397)
N4: at (-1.919, 2.460, 1.205); force (0.0263, 0.0652, 0.0098)
C5: at (0.630, 1.678, -2.362); force (0.0825, -0.0244, 0.0038)
C6: at (-1.324, 1.524, -4.282); force (-0.0540, 0.0494, 0.0544)
O7: at (-1.361, 0.454, -6.216); force (0.0150, -0.0354, -0.0542)
O8: at (2.103, 0.498, 1.636); force (0.0063, -0.0110, 0.0309)
C9: at (1.728, -0.354, 4.254); force (0.0079, -0.0216, -0.0189)
H10: at (-1.408, -5.237, -0.596); force (-0.0123, -0.0086, 0.0052)
H11: at (1.566, -3.875, -0.094); force (0.0112, 0.0009, 0.0103)
H12: at (-0.030, -3.275, -3.021); force (0.0009, -0.0169, 0.0295)
H13: at (-0.944, 4.121, 1.864); force (-0.0241, -0.0361, -0.0137)
H14: at (-2.878, 1.728, 2.610); force (-0.0162, -0.0110, 0.0233)
H15: at (2.266, 0.471, -3.041); force (-0.0147, 0.0126, 0.0084)
H16: at (1.455, 3.566, -2.145); force (-0.0079, 0.0004, -0.0043)
H17: at (-3.029, 2.599, -3.651); force (0.0002, -0.0015, -0.0049)
H18: at (3.645, -0.640, 5.101); force (-0.0189, 0.0072, -0.0103)
H19: at (0.739, -2.227, 4.197); force (0.0080, 0.0164, 0.0031)
H20: at (0.591, 0.971, 5.339); force (0.0030, 0.0022, -0.0003)

O=C(CCc1ccccc1)OO

Energy above the relaxed shape: 0.0081 hartree

O1: at (-0.886, 2.405, -4.466); force (-0.0100, -0.0066, -0.0194)
C2: at (-0.195, 3.413, -2.573); force (0.0142, 0.0061, 0.0238)
C3: at (2.315, 3.020, -1.286); force (0.0036, 0.0014, -0.0242)
C4: at (3.004, 0.186, -1.305); force (0.0003, 0.0240, 0.0306)
C5: at (1.218, -1.277, 0.319); force (-0.0212, -0.0205, -0.0061)
C6: at (1.466, -1.452, 2.921); force (0.0264, 0.0042, 0.0242)
C7: at (-0.165, -2.860, 4.481); force (0.0126, 0.0179, -0.0251)
C8: at (-2.186, -4.058, 3.350); force (-0.0004, 0.0039, 0.0046)
C9: at (-2.589, -3.895, 0.772); force (0.0380, 0.0181, -0.0047)
C10: at (-0.837, -2.581, -0.765); force (-0.0135, 0.0006, 0.0037)
O11: at (-1.587, 5.092, -1.278); force (-0.0109, 0.0035, -0.0055)
O12: at (-3.976, 5.537, -2.591); force (0.0080, 0.0040, 0.0118)
H13: at (2.254, 3.815, 0.572); force (-0.0003, 0.0015, 0.0125)
H14: at (3.675, 4.171, -2.400); force (-0.0050, -0.0093, 0.0059)
H15: at (2.981, -0.487, -3.171); force (0.0004, -0.0091, -0.0251)
H16: at (4.898, 0.057, -0.543); force (0.0054, -0.0035, -0.0004)
H17: at (3.171, -0.571, 3.796); force (-0.0168, -0.0050, -0.0062)
H18: at (0.154, -2.888, 6.479); force (0.0002, -0.0030, 0.0058)
H19: at (-3.451, -5.053, 4.543); force (-0.0123, -0.0099, 0.0053)
H20: at (-4.128, -4.815, -0.059); force (-0.0204, -0.0116, -0.0115)
H21: at (-1.180, -2.483, -2.808); force (0.0037, -0.0005, 0.0092)
H22: at (-3.720, 4.404, -4.004); force (-0.0019, -0.0061, -0.0091)

COC/C=N/N

Energy above the relaxed shape: 0.0061 hartree

C1: at (2.351, 2.290, 2.255); force (0.0032, 0.0191, -0.0017)
O2: at (2.346, -0.306, 2.599); force (0.0143, -0.0147, 0.0050)
C3: at (0.063, -1.424, 1.999); force (-0.0330, 0.0011, -0.0133)
C4: at (-0.400, -1.440, -0.844); force (-0.0212, 0.0190, 0.0300)
N5: at (-2.260, -0.187, -1.726); force (-0.0041, 0.0013, -0.0115)
N6: at (-2.528, -0.113, -4.363); force (0.0133, -0.0269, -0.0022)
H7: at (1.976, 2.867, 0.277); force (-0.0003, -0.0034, 0.0094)
H8: at (4.241, 2.934, 2.791); force (-0.0049, 0.0009, -0.0014)
H9: at (0.947, 3.148, 3.522); force (0.0017, 0.0030, -0.0047)
H10: at (-1.596, -0.466, 2.936); force (0.0155, -0.0061, -0.0085)
H11: at (0.102, -3.371, 2.641); force (0.0041, -0.0019, 0.0040)
H12: at (0.885, -2.437, -1.980); force (0.0188, -0.0149, -0.0189)
H13: at (-4.380, 0.145, -4.815); force (0.0083, -0.0039, 0.0035)
H14: at (-1.780, -1.767, -5.208); force (-0.0157, 0.0276, 0.0104)

C=C[C@H](C[C@@H](C=C)c1ccccc1)C(N)=O

Energy above the relaxed shape: 0.0267 hartree

C1: at (4.477, -2.564, -5.331); force (-0.0538, 0.0049, 0.0437)
C2: at (2.682, -3.595, -3.753); force (0.0407, 0.0098, -0.0360)
C3: at (0.780, -2.147, -2.261); force (0.0090, -0.0166, 0.0049)
C4: at (1.396, -2.435, 0.578); force (-0.0774, -0.0419, -0.0217)
C5: at (-0.503, -1.016, 2.162); force (0.0031, 0.0226, 0.0320)
C6: at (0.090, -1.452, 4.997); force (-0.0011, 0.0197, -0.0247)
C7: at (-1.486, -2.581, 6.580); force (0.0088, -0.0082, 0.0116)
C8: at (-0.553, 1.822, 1.565); force (0.0199, -0.0361, 0.0107)
C9: at (1.670, 3.100, 1.728); force (0.0327, 0.0548, -0.0099)
C10: at (1.766, 5.761, 1.130); force (0.0023, -0.0125, -0.0014)
C11: at (-0.415, 6.984, 0.388); force (-0.0264, -0.0280, 0.0054)
C12: at (-2.715, 5.536, 0.298); force (0.0223, 0.0548, -0.0118)
C13: at (-2.718, 3.055, 0.820); force (-0.0302, -0.0294, 0.0097)
C14: at (-1.869, -3.205, -2.880); force (0.0378, 0.0567, -0.0018)
N15: at (-3.383, -1.511, -4.039); force (-0.0109, -0.0035, -0.0035)
O16: at (-2.420, -5.307, -2.383); force (-0.0202, -0.0531, 0.0103)
H17: at (4.472, -0.548, -5.523); force (0.0036, 0.0086, -0.0044)
H18: at (5.832, -3.605, -6.318); force (0.0160, -0.0171, -0.0112)
H19: at (2.739, -5.614, -3.572); force (-0.0063, -0.0080, 0.0052)
H20: at (0.945, -0.195, -2.757); force (-0.0021, 0.0152, -0.0048)
H21: at (1.128, -4.472, 1.059); force (0.0073, 0.0125, -0.0040)
H22: at (3.203, -1.924, 0.935); force (0.0580, 0.0179, 0.0113)
H23: at (-2.413, -1.606, 1.834); force (-0.0097, -0.0148, -0.0039)
H24: at (1.849, -0.559, 5.613); force (-0.0039, -0.0066, 0.0021)
H25: at (-0.991, -2.897, 8.557); force (-0.0027, 0.0033, -0.0062)
H26: at (-3.206, -3.414, 5.905); force (-0.0068, -0.0013, -0.0014)
H27: at (3.501, 2.264, 2.189); force (-0.0107, -0.0044, 0.0014)
H28: at (3.528, 6.856, 1.133); force (-0.0058, -0.0109, 0.0041)
H29: at (-0.519, 8.953, -0.064); force (0.0047, 0.0066, -0.0015)
H30: at (-4.405, 6.535, -0.252); force (-0.0038, -0.0023, 0.0002)
H31: at (-4.502, 1.997, 0.819); force (0.0077, 0.0039, -0.0030)
H32: at (-2.855, 0.283, -4.331); force (-0.0009, -0.0013, -0.0001)
H33: at (-5.104, -2.131, -4.548); force (-0.0012, 0.0047, -0.0016)